**Computed proton affinities (gas phase, 298.15 K, machine-learned potential, ±0.02 eV)**

**CCC(=O)CF**

ion formed: atom; proton affinity (eV)
CCC(=[OH+])CF: O; 8.296

**C#Cc1ccc(C(N)C(=O)OC)c(B(O)O)c1**

C#Cc1ccc(C([NH3+])C(=O)OC)c(B(O)O)c1: N; 9.681
C#Cc1ccc(C(N)C(=[OH+])OC)c(B(O)O)c1: O; 9.109
C#Cc1ccc(C(N)C(=O)[OH+]C)c(B(O)O)c1: O; 7.996

**NC(=O)C=CC=CCc1ccccc1**

NC(=[OH+])C=CC=CCc1ccccc1: O; 9.457

**c1n[nH]c2c1SCCCCC2**

c1[nH+][nH]c2c1SCCCCC2: N; 9.515
c1n[nH]c2c1[SH+]CCCCC2: S; 8.765

**Cc1ccc2cc(N)oc2c1**

Cc1ccc2cc([NH3+])oc2c1: N; 8.841